Bond strengths of FC(F)(F)Oc1cncnc1Cl (calculated, gas phase, 298.15 K, ±2 kJ/mol)

| bond | radicals formed | bond dissociation enthalpy (kJ/mol) |
| --- | --- | --- |
| C-F | [F] + F[C](F)Oc1cncnc1Cl | 533.3 |
| C-H | FC(F)(F)Oc1cn[c]nc1Cl + [H] | 462.6 |
| C-O | [O]C(F)(F)F + Clc1[c]cncn1 | 453.2 |
| C-H | FC(F)(F)Oc1[c]ncnc1Cl + [H] | 452.3 |
| C-Cl | FC(F)(F)Oc1[c]ncnc1 + [Cl] | 379.2 |
| C-O | F[C](F)F + [O]c1cncnc1Cl | 336.5 |